Geometry and vibrations (computed, gas phase, Å, at the energy minimum)

C=C[C@@H](F)O/C=C/c1ccccc1, C11H11FO

Harmonic vibrations (cm^-1): 36, 51, 67, 92, 135, 156, 221, 255, 314, 339, 410, 417, 474, 518, 554, 585, 628, 668, 706, 709, 761, 842, 856, 880, 928, 957, 967, 985, 986, 1000, 1003, 1012, 1018, 1050, 1063, 1100, 1145, 1172, 1194, 1202, 1256, 1310, 1316, 1342, 1359, 1366, 1390, 1405, 1462, 1483, 1533, 1624, 1652, 1695, 1706, 3037, 3165, 3175, 3179, 3190, 3191, 3194, 3197, 3209, 3214, 3261
Zero-point energy: 505 kJ/mol
Entropy at 298.15 K (vibrations below 60 cm^-1 counted as 60): 457.2 J/(mol K)
Rotational constants (GHz): 3.036, 0.298, 0.275

24
C11H11FO
C -1.014 -0.058 -0.595
C -2.679 -4.423 -0.039
C 3.173 2.286 0.131
H 3.199 4.434 0.088
H -1.750 -4.904 -0.308
C 0.409 2.509 -0.017
C -2.730 -3.119 0.209
F -0.447 -2.899 -0.343
H -1.465 0.783 -1.100
C 0.193 0.003 -0.025
H 4.248 2.192 0.196
C -1.538 -2.222 0.159
H 0.653 -0.890 0.375
H -0.668 2.608 -0.034
C 2.585 3.544 0.069
H -1.245 -1.859 1.149
H 2.843 0.167 0.152
H -3.656 -2.627 0.477
C 2.381 1.144 0.110
C 1.200 3.650 -0.003
O -1.844 -1.144 -0.658
C 0.989 1.236 0.022
H 0.733 4.624 -0.033
H -3.569 -5.031 0.020

C=C[C@@H](N)O/C=C/Br, C5H8BrNO

Harmonic vibrations (cm^-1): 66, 111, 124, 148, 220, 254, 325, 348, 371, 407, 559, 599, 698, 752, 817, 824, 881, 942, 956, 962, 1017, 1112, 1163, 1182, 1239, 1266, 1314, 1347, 1382, 1427, 1460, 1657, 1669, 1699, 3030, 3160, 3180, 3207, 3251, 3254, 3519, 3612
Zero-point energy: 332 kJ/mol
Entropy at 298.15 K (vibrations below 60 cm^-1 counted as 60): 401.3 J/(mol K)
Rotational constants (GHz): 3.390, 0.529, 0.490

16
C5H8BrNO
C -1.547 0.206 0.779
H -0.226 1.900 0.729
H -0.727 -1.014 -2.599
C 1.634 -0.586 0.956
H 2.625 -0.553 1.382
C 0.066 -0.154 -0.953
C -1.124 1.432 1.092
H -2.437 -0.214 1.225
C 1.401 -0.117 -0.266
H -0.233 0.853 -1.257
Br -2.111 2.478 2.307
H 0.452 -1.903 -1.878
H 0.840 -1.009 1.556
N 0.161 -0.966 -2.121
H 2.200 0.305 -0.862
O -0.973 -0.658 -0.091